Enthalpies of isomers (calculated, gas phase, 298.15 K)

C12H26NPS (±1 kJ/mol)

| isomer | relative enthalpy (kJ/mol) |
| --- | --- |
| CS[C@@]1(C(C)(C)P(C)C)CCCC[C@H]1N | 16 |
| CS[C@@]1(C(C)(C)P(C)C)CCCC[C@@H]1N | 0 |

C17H33N3O3 (±4 kJ/mol)

| isomer | relative enthalpy (kJ/mol) |
| --- | --- |
| CO[C@@H](N[C@]12CCNC[C@@]1(OC)CCCOC2)[C@H]1CCCCN1 | 47 |
| CC(C)(C)[C@@H]1[C@@H](C(=O)N[C@@H]2CCCCCCO2)CNC[C@H]1NO | 0 |

C4H5BrN2S (±1.5 kJ/mol)

| isomer | relative enthalpy (kJ/mol) |
| --- | --- |
| NCc1csc(Br)n1 | 3 |
| NCc1nc(Br)cs1 | 0 |
| NCc1cnc(Br)s1 | 10 |

C7H13NO4 (±0.9 kJ/mol)

| isomer | relative enthalpy (kJ/mol) |
| --- | --- |
| CO[C@@](O)(CNC(C)=O)[C@H]1CO1 | 0 |
| CO[C@@](O)(CNC(C)=O)[C@@H]1CO1 | 1 |

C9H7FO (±2 kJ/mol)

| isomer | relative enthalpy (kJ/mol) |
| --- | --- |
| Cc1ccc2cc(F)oc2c1 | 0 |
| O=C=CCc1ccc(F)cc1 | 60 |
| FCC#COc1ccccc1 | 233 |

C7H13FN5OP (±1 kJ/mol)

| isomer | relative enthalpy (kJ/mol) |
| --- | --- |
| CCC[P@@](C/C=N/OC)n1nnnc1F | 4 |
| CCC[P@@](C/C=N\OC)n1nnnc1F | 0 |

C9H13NO2 (±2 kJ/mol)

| isomer | relative enthalpy (kJ/mol) |
| --- | --- |
| C=C[C@@H](CC)OC(=O)CCC#N | 0 |
| C=C/C=C/OCC(=C)NC(C)=O | 102 |
| C=CC/C=C\OCC(=C)C(N)=O | 112 |
| C=C(CO/C=C/C(N)=O)C1CC1 | 127 |
| C=C[C@@H](C#CC)OC(=O)CCN | 163 |
| C=C[C@@H](CC#N)OC(=O)CCC | 4 |
| C=C(C)/C=C/OCC(=C)C(N)=O | 84 |
| C=C/C=C/CO[C@@H](C=C)C(N)=O | 110 |

C10H20F2N2 (±1 kJ/mol)

| isomer | relative enthalpy (kJ/mol) |
| --- | --- |
| CC(C)(C)[C@@H]1CC[C@H](C(F)(F)NN)C1 | 1 |
| CC(C)(C)[C@@H]1CC[C@@H](C(F)(F)NN)C1 | 0 |